## Bond lengths and angles, computed (gas phase, atoms numbered as in the SMILES, hydrogens last)

### CSC(=O)C(=O)[C@@H]1CO1

bond: length (Å)
C1-S2: 1.799
S2-C3: 1.751
C3=O4: 1.210
C3-C5: 1.532
C5=O6: 1.205
C5-C7: 1.495
C7-C8: 1.472
C8-O9: 1.416
O9-C7: 1.421

angle: value (degrees)
C1-S2-C3: 97.0
S2-C3-O4: 125.5
S2-C3-C5: 112.8
O4-C3-C5: 121.7
C3-C5-O6: 120.4
C3-C5-C7: 115.8
O6-C5-C7: 123.8
C5-C7-C8: 117.3
C5-C7-O9: 114.8
C8-C7-O9: 58.6
C7-C8-O9: 58.9
C8-O9-C7: 62.5

### CSC(=O)C(=O)CCl

bond: length (Å)
C1-S2: 1.799
S2-C3: 1.749
C3=O4: 1.210
C3-C5: 1.535
C5=O6: 1.201
C5-C7: 1.510
C7-Cl8: 1.760

angle: value (degrees)
C1-S2-C3: 97.2
S2-C3-O4: 125.8
S2-C3-C5: 112.7
O4-C3-C5: 121.5
C3-C5-O6: 120.5
C3-C5-C7: 113.6
O6-C5-C7: 125.8
C5-C7-Cl8: 112.2

### CSC(=O)C(=O)Cc1ccccc1

bond: length (Å)
C1-S2: 1.799
S2-C3: 1.753
C3=O4: 1.209
C3-C5: 1.537
C5=O6: 1.207
C5-C7: 1.507
C7-C8: 1.513
C8:C9: 1.395
C9:C10: 1.389
C10:C11: 1.391
C11:C12: 1.390
C12:C13: 1.391
C13:C8: 1.393

angle: value (degrees)
C1-S2-C3: 97.1
S2-C3-O4: 125.3
S2-C3-C5: 112.6
O4-C3-C5: 122.0
C3-C5-O6: 119.4
C3-C5-C7: 116.0
O6-C5-C7: 124.6
C5-C7-C8: 108.8
C7-C8-C9: 119.6
C7-C8-C13: 121.0
C9-C8-C13: 119.3
C8-C9-C10: 120.4
C9-C10-C11: 120.0
C10-C11-C12: 119.8